**Electron affinities of radicals, calculated (isolated molecules, 298.15 K, machine-learned potential, ±0.02 eV)**

radical: anion, electron affinity (eV)
C(=NC12CCCCC1[N]CCC2)c1ccncc1: C(=NC12CCCCC1[N-]CCC2)c1ccncc1, 1.424
[NH]c1ccc2cc(Cc3ccccc3)oc2c1: [NH-]c1ccc2cc(Cc3ccccc3)oc2c1, 1.630
C[N]c1ncc2c(n1)CCCCO2: C[N-]c1ncc2c(n1)CCCCO2, 2.126
O=C(O)[CH]CC(Cl)CCc1ccccc1: O=C(O)[CH-]CC(Cl)CCc1ccccc1, 2.134
O=C1[CH]C(C(F)(F)F)CCN1Cl: O=C1[CH-]C(C(F)(F)F)CCN1Cl, 2.322
O=C([CH]C(F)(F)F)NCCl: O=C([CH-]C(F)(F)F)NCCl, 2.952
[O]B(O)COC(=O)O: O=C(O)OCB([O-])O, 3.342
O=C(CC(F)(F)F)[N]CCl: O=C(CC(F)(F)F)[N-]CCl, 3.676
[O]C(=O)CCC(Cl)CCc1ccccc1: O=C([O-])CCC(Cl)CCc1ccccc1, 3.775
[O]C(=O)OCB(O)O: O=C([O-])OCB(O)O, 4.100